Bond dissociation enthalpy by substituent (calculated, gas phase, 298.15 K, ±2 kJ/mol)

substituent	molecule	product	bond dissociation enthalpy (kJ/mol)
mercapto	O=[N+]([O-])c1ccc(S)nn1	O=[N+]([O-])c1c[c]c(S)nn1 + [H]	471.9
aminomethyl	NCc1ccc([N+](=O)[O-])nn1	NCc1[c]cc([N+](=O)[O-])nn1 + [H]	472.2
formyl	O=Cc1ccc([N+](=O)[O-])nn1	O=Cc1[c]cc([N+](=O)[O-])nn1 + [H]	481.0
cyclopropyl	O=[N+]([O-])c1ccc(C2CC2)nn1	O=[N+]([O-])c1c[c]c(C2CC2)nn1 + [H]	469.9
ethyl	CCc1ccc([N+](=O)[O-])nn1	CCc1[c]cc([N+](=O)[O-])nn1 + [H]	468.8

substituent	molecule	product	bond dissociation enthalpy (kJ/mol)
acetoxy	CC(=O)OCPOC(F)(F)F	CC(=O)O[CH]POC(F)(F)F + [H]	394.2
hydroxy	OCPOC(F)(F)F	O[CH]POC(F)(F)F + [H]	375.7
isopropyl	CC(C)CPOC(F)(F)F	CC(C)[CH]POC(F)(F)F + [H]	404.2
4-methoxyphenyl	COc1ccc(CPOC(F)(F)F)cc1	COc1ccc([CH]POC(F)(F)F)cc1 + [H]	364.7
4-chlorophenyl	FC(F)(F)OPCc1ccc(Cl)cc1	FC(F)(F)OP[CH]c1ccc(Cl)cc1 + [H]	369.7

substituent	molecule	product	bond dissociation enthalpy (kJ/mol)
benzyl	C=CCOC(=O)C(O)Cc1ccccc1	C=CC[O] + O=[C]C(O)Cc1ccccc1	429.6
bromo	C=CCOC(=O)C(O)Br	C=CC[O] + O=[C]C(O)Br	429.6
hydroxy	C=CCOC(=O)C(O)O	C=CC[O] + O=[C]C(O)O	422.5
hydroxymethyl	C=CCOC(=O)C(O)CO	C=CC[O] + O=[C]C(O)CO	429.1
nitro	C=CCOC(=O)C(O)[N+](=O)[O-]	C=CC[O] + O=[C]C(O)[N+](=O)[O-]	430.4